Calculated positions (Å), relaxed molecules. Atoms in the order of the SMILES, hydrogens last

CC(=O)NNC(C(=O)O)C(=O)O

C1: at (-0.704, -0.593, -2.903)
C2: at (-0.921, 0.148, -1.616)
O3: at (-2.036, 0.410, -1.188)
N4: at (0.209, 0.498, -0.952)
N5: at (0.107, 1.270, 0.203)
C6: at (0.438, 0.563, 1.416)
C7: at (1.777, -0.196, 1.332)
O8: at (2.563, 0.059, 0.454)
O9: at (2.018, -1.080, 2.282)
C10: at (-0.713, -0.296, 1.949)
O11: at (-0.515, -1.020, 2.904)
O12: at (-1.889, -0.179, 1.399)
H13: at (-1.251, -1.531, -2.862)
H14: at (0.346, -0.790, -3.105)
H15: at (-1.120, 0.002, -3.713)
H16: at (1.126, 0.188, -1.235)
H17: at (0.684, 2.090, 0.095)
H18: at (0.579, 1.321, 2.193)
H19: at (1.190, -1.197, 2.804)
H20: at (-1.887, 0.331, 0.549)

Angles: C1–C2–O3 123°, C1–C2–N4 115°, O3–C2–N4 122°, C2–N4–N5 119°, N4–N5–C6 114°, N5–C6–C7 113°, N5–C6–C10 113°, C7–C6–C10 113°, C6–C7–O8 120°, C6–C7–O9 117°, O8–C7–O9 123°, C6–C10–O11 119°, C6–C10–O12 119°, O11–C10–O12 122°

COC(=O)C[C@@H](C#N)C(=O)O

C1: at (-2.220, -1.016, 2.181)
O2: at (-1.789, -0.999, 0.812)
C3: at (-0.533, -0.590, 0.635)
O4: at (0.211, -0.268, 1.527)
C5: at (-0.154, -0.603, -0.824)
C6: at (1.195, 0.076, -1.013)
C7: at (1.672, -0.074, -2.390)
N8: at (2.026, -0.204, -3.483)
C9: at (1.101, 1.559, -0.671)
O10: at (0.074, 2.168, -0.577)
O11: at (2.317, 2.090, -0.502)
H12: at (-2.149, -0.019, 2.605)
H13: at (-1.602, -1.698, 2.760)
H14: at (-3.249, -1.352, 2.156)
H15: at (-0.926, -0.098, -1.399)
H16: at (-0.108, -1.637, -1.163)
H17: at (1.937, -0.362, -0.346)
H18: at (2.194, 3.027, -0.305)

Angles: C1–O2–C3 114°, O2–C3–O4 124°, O2–C3–C5 111°, O4–C3–C5 124°, C3–C5–C6 110°, C5–C6–C7 111°, C5–C6–C9 111°, C7–C6–C9 109°, C6–C7–N8 179°, C6–C9–O10 124°, C6–C9–O11 111°, O10–C9–O11 125°